## Enthalpies of isomers (calculated, gas phase, 298.15 K)

### C6H12ClN3O2 (±0.01 eV)

{"isomer": "N[C@H](Cl)[C@@]1(/C=N\\O)CCNCO1", "relative_enthalpy_ev": 0.303}
{"isomer": "N[C@H](Cl)[C@]1(/C=N\\O)CCNCO1", "relative_enthalpy_ev": 0.251}
{"isomer": "N[C@H](Cl)[C@]1(/C=N/O)CCNCO1", "relative_enthalpy_ev": 0.153}
{"isomer": "N[C@H](Cl)[C@@]1(/C=N/O)CCNCO1", "relative_enthalpy_ev": 0.000}

### C8H12OS3 (±0.02 eV)

{"isomer": "COCCSSCc1cccs1", "relative_enthalpy_ev": 0.471}
{"isomer": "OCCCSSCc1cccs1", "relative_enthalpy_ev": 0.000}

### C8H18N4O3S2 (±0.012 eV)

{"isomer": "C[C@]1(S(N)(=O)=O)CN[C@]2(S)N[C@H]2C[C@@]1(O)CN", "relative_enthalpy_ev": 1.215}
{"isomer": "C[C@]1(S(N)(=O)=O)CN[C@]2(S)N[C@H]2C[C@]1(O)CN", "relative_enthalpy_ev": 1.179}
{"isomer": "C[C@]1(S(N)(=O)=O)CN[C@]2(S)N[C@@H]2C[C@]1(O)CN", "relative_enthalpy_ev": 0.035}
{"isomer": "C[C@]1(S(N)(=O)=O)CN[C@@]2(S)N[C@H]2C[C@]1(O)CN", "relative_enthalpy_ev": 0.000}